## Conformers of CC(=O)OCCc1cccc(-c2ccccc2)c1, computed (gas phase, atoms numbered as in the SMILES, hydrogens last, machine-learned potential, ±0.4 kJ/mol)

conformer,shape,energy above the lowest (kJ/mol)
1,C1-C2-O4-C5 179°; C2-O4-C5-C6 -82°; O4-C5-C6-C7 -180°; C5-C6-C7-C8 96°; C10-C11-C12-C13 38°,0.00
2,C1-C2-O4-C5 180°; C2-O4-C5-C6 -82°; O4-C5-C6-C7 -179°; C5-C6-C7-C8 -82°; C10-C11-C12-C13 -141°,0.01
3,C1-C2-O4-C5 -176°; C2-O4-C5-C6 76°; O4-C5-C6-C7 53°; C5-C6-C7-C8 86°; C10-C11-C12-C13 -37°,0.08
4,C1-C2-O4-C5 -179°; C2-O4-C5-C6 79°; O4-C5-C6-C7 58°; C5-C6-C7-C8 84°; C10-C11-C12-C13 -141°,1.05
5,C1-C2-O4-C5 178°; C2-O4-C5-C6 -78°; O4-C5-C6-C7 -57°; C5-C6-C7-C8 93°; C10-C11-C12-C13 -39°,1.76